Heats of reaction, calculated (gas phase, 298.15 K, ±0.04 eV)

reaction: type; ΔH (eV); Gibbs energy of reaction (eV); log10 K
- ON1CCN(C(F)(F)F)CC1 + ClCl ⇌ ON1CCN(C(F)(F)F)C(Cl)C1 + Cl: chlorination of a saturated carbon; -1.288; -1.257; 21.2
- ON1CCN(C(F)(F)F)CC1 + ClCl ⇌ ON1CCN(C(F)(F)F)CC1Cl + Cl: chlorination of a saturated carbon; -1.305; -1.280; 21.6
- ON1CCN(Cc2ccccc2)CC1 + ClCl ⇌ ON1CCN(Cc2ccccc2Cl)CC1 + Cl: chlorination of the aromatic ring; -1.268; -1.233; 20.8
- ON1CCN(Cc2ccccc2)CC1 + ClCl ⇌ ON1CCN(Cc2ccccc2)C(Cl)C1 + Cl: chlorination of a saturated carbon; -1.504; -1.469; 24.8
- ON1CCN(O)CC1 + ClCl ⇌ ON1CCN(O)C(Cl)C1 + Cl: chlorination of a saturated carbon; -1.256; -1.241; 21.0
- SN1CCN(Cc2ccccc2)CC1 + ClCl ⇌ SN1CCN(C(Cl)c2ccccc2)CC1 + Cl: chlorination of a saturated carbon; -1.444; -1.406; 23.8
- SN1CCN(Cc2ccccc2)CC1 + O[N+](=O)[O-] ⇌ O=[N+]([O-])c1cccc(CN2CCN(S)CC2)c1 + O: nitration of the aromatic ring with nitric acid; -1.334; -1.258; 21.3